**Conformers (calculated, gas phase, atoms numbered as in the SMILES, hydrogens last, machine-learned potential, ±0.4 kJ/mol)**

**COc1nc2c(o1)CC[C@H]2C(C)(C)C**

conformer: shape | energy above the lowest (kJ/mol)
1: C1-O2-C3-N4 0°; C9-C10-C11-C12 -55° | 0.00
2: C1-O2-C3-N4 -179°; C9-C10-C11-C12 -174° | 14.02

**COc1nc2c[nH]c(OC)c2nc1CN**

1: C1-O2-C3-N4 0°; N7-C8-O9-C10 -179°; N12-C13-C14-N15 0°; C13-C14-N15-H26 56° | 0.00
2: C1-O2-C3-N4 0°; N7-C8-O9-C10 -178°; N12-C13-C14-N15 -14°; C13-C14-N15-H26 156° | 3.52
3: C1-O2-C3-N4 0°; N7-C8-O9-C10 -175°; N12-C13-C14-N15 -114°; C13-C14-N15-H26 171° | 5.75
4: C1-O2-C3-N4 2°; N7-C8-O9-C10 -178°; N12-C13-C14-N15 -95°; C13-C14-N15-H26 69° | 8.26
5: C1-O2-C3-N4 0°; N7-C8-O9-C10 1°; N12-C13-C14-N15 0°; C13-C14-N15-H26 -56° | 17.47

**COc1nc2cc(CCO)c(CN)c(S(C)(=O)=O)c2cc1[C@H](C)Br**

1: C1-O2-C3-N4 -2°; C6-C7-C8-C9 -91°; C7-C8-C9-O10 -87°; C8-C9-O10-H33 53°; C7-C11-C12-N13 -90°; hydrogen bond O10-H···N13 1.86 Å; hydrogen bond N13-H···O17 2.17 Å | 0.00
2: C1-O2-C3-N4 2°; C6-C7-C8-C9 -69°; C7-C8-C9-O10 -60°; C8-C9-O10-H33 -22°; C7-C11-C12-N13 -67°; hydrogen bond O10-H···N13 1.91 Å | 11.29
3: C1-O2-C3-N4 2°; C6-C7-C8-C9 -87°; C7-C8-C9-O10 -175°; C8-C9-O10-H33 -63°; C7-C11-C12-N13 85° | 14.41
4: C1-O2-C3-N4 1°; C6-C7-C8-C9 96°; C7-C8-C9-O10 -177°; C8-C9-O10-H33 -69°; C7-C11-C12-N13 -104° | 17.65
5: C1-O2-C3-N4 -3°; C6-C7-C8-C9 -98°; C7-C8-C9-O10 -180°; C8-C9-O10-H33 -176°; C7-C11-C12-N13 -113° | 23.41